Electron affinities of radicals (computed, gas phase, 298.15 K, ±2 kJ/mol)

radical: anion | electron affinity (kJ/mol)
[NH]Cc1cnnc(S)c1: [NH-]Cc1cnnc(S)c1 | 156.3
N[CH]C(=O)Nc1cccc(C=O)c1: N[CH-]C(=O)Nc1cccc(C=O)c1 | 163.2
CN(C)N1CC(C(C)(C)C)[CH]C1=O: CN(C)N1CC(C(C)(C)C)[CH-]C1=O | 164.5
[CH2]C(=O)ON1CCC(Cc2ccccc2)C1: [CH2-]C(=O)ON1CCC(Cc2ccccc2)C1 | 186.9
CS(=O)(=O)[C]1CCN(C(F)(F)F)CC1: CS(=O)(=O)[C-]1CCN(C(F)(F)F)CC1 | 212.8
CC(C)CC([O])=C[Si](C)(C)C: CC(C)CC([O-])=C[Si](C)(C)C | 222.8
[CH2]C(=O)c1cccc(C(=O)CS(C)(=O)=O)c1: [CH2-]C(=O)c1cccc(C(=O)CS(C)(=O)=O)c1 | 237.9
[CH2]S(=O)(=O)C1CCN(C(F)(F)F)CC1: [CH2-]S(=O)(=O)C1CCN(C(F)(F)F)CC1 | 245.0
[CH2]S(=O)(=O)CC(=O)c1cccc(C(C)=O)c1: [CH2-]S(=O)(=O)CC(=O)c1cccc(C(C)=O)c1 | 262.2
NCc1cnnc([S])c1: NCc1cnnc([S-])c1 | 282.0
NCC(=O)[N]c1cccc(C=O)c1: NCC(=O)[N-]c1cccc(C=O)c1 | 307.3
CC(=O)c1cccc(C(=O)[CH]S(C)(=O)=O)c1: CC(=O)c1cccc(C(=O)[CH-]S(C)(=O)=O)c1 | 341.7